A distorted molecule, computed positions (Å) and forces (eV/Å, ±0.009). Atoms in the order of the SMILES, hydrogens last

# CO[C@H]1CCC=C[C@H]1C(C)(C)C

Energy above the relaxed shape: 2.35 eV

32
positions, forces
C -2.35 -1.26 -1.28 0.11 1.76 0.61
O -1.12 -0.09 -0.58 -8.03 -3.24 -3.07
C -0.09 -0.88 -0.71 4.30 0.39 0.82
C 0.50 -0.97 -2.12 -0.02 -0.11 -0.11
C 0.48 0.39 -2.80 0.02 0.02 0.01
C 1.02 1.45 -1.88 0.07 0.00 0.01
C 1.17 1.27 -0.57 0.04 -0.08 -0.06
C 0.79 0.01 0.16 2.34 -0.57 0.36
C 0.26 0.28 1.60 -0.05 -0.05 -0.06
C -0.33 -1.00 2.19 0.02 0.01 0.03
C 1.45 0.69 2.47 -0.01 0.00 -0.01
C -0.79 1.39 1.64 -0.09 0.09 0.20
H -2.20 -1.42 -2.35 0.51 0.51 0.30
H -3.33 -0.82 -1.13 0.24 0.31 0.17
H -2.30 -2.22 -0.77 0.60 0.59 0.33
H -0.13 -1.89 -0.28 -0.40 0.06 0.08
H -0.03 -1.71 -2.72 0.00 -0.02 -0.06
H 1.53 -1.32 -2.03 -0.02 -0.02 0.01
H -0.55 0.65 -3.08 -0.01 0.01 0.00
H 1.05 0.36 -3.72 -0.02 0.00 0.01
H 1.30 2.40 -2.32 0.02 0.01 -0.01
H 1.59 2.08 0.02 0.00 0.01 0.02
H 1.71 -0.58 0.30 0.30 0.16 0.19
H -0.58 -0.84 3.24 -0.01 0.00 0.00
H -1.24 -1.29 1.66 -0.02 0.00 -0.01
H 0.38 -1.83 2.14 0.01 0.00 0.00
H 1.11 0.91 3.49 0.00 0.01 0.01
H 2.19 -0.10 2.53 0.00 0.01 -0.01
H 1.94 1.59 2.09 0.00 -0.01 0.00
H -0.38 2.34 1.29 0.01 0.02 -0.01
H -1.65 1.14 1.02 0.05 0.10 0.19
H -1.12 1.53 2.67 0.03 0.03 0.03